Relaxed molecules, calculated positions (Å). Atoms in no particular order

atom,x (Å),y (Å),z (Å)
H1,1.087,1.309,-1.041
C2,1.783,0.509,-0.796
Si3,0.101,-0.309,1.341
H4,2.541,0.895,-0.113
H5,-2.755,-0.621,0.210
F6,2.436,0.152,-1.972
H7,-1.865,0.166,-1.119
C8,-2.404,0.327,-0.189
S9,-1.364,1.192,1.031
H10,-0.542,-1.560,1.792
H11,0.387,-1.097,-0.962
H12,0.982,0.223,2.398
H13,-3.258,0.969,-0.384
C14,1.072,-0.687,-0.215
H15,1.794,-1.473,0.019

Bonds of each atom but hydrogen, with their lengths:
C2: H1 1.088, H4 1.091, F6 1.392, C14 1.508
Si3: S9 2.120, H10 1.477, H12 1.475, C14 1.873
F6: C2 1.392
C8: H5 1.087, H7 1.087, S9 1.822, H13 1.086
S9: Si3 2.120, C8 1.822
C14: C2 1.508, Si3 1.873, H11 1.093, H15 1.093

SMILES: CS[SiH2]CCF

Atoms in the order of the SMILES: C8, S9, Si3, C14, C2, F6

---

atom,x (Å),y (Å),z (Å)
Cl1,-0.428,0.219,-2.909
P2,0.473,-0.853,0.209
H3,2.771,-0.131,0.196
C4,1.859,0.255,-0.259
Br5,-3.246,0.773,-1.907
C6,-1.565,-0.163,-1.602
H7,1.357,-0.899,2.461
H8,1.696,1.277,0.089
H9,-1.773,-0.029,0.493
H10,1.991,0.260,-1.338
H11,-0.402,-0.998,2.477
H12,-1.802,-1.217,-1.694
H13,-0.774,1.253,-0.199
C14,-1.001,0.185,-0.248
H15,0.394,0.569,2.219
C16,0.448,-0.501,2.012

Bonds of each atom but hydrogen, with their lengths:
Cl1: C6 1.774
P2: C4 1.835, C14 1.860, C16 1.837
C4: P2 1.835, H3 1.090, H8 1.092, H10 1.087
Br5: C6 1.948
C6: Cl1 1.774, Br5 1.948, H12 1.084, C14 1.507
C14: P2 1.860, C6 1.507, H9 1.091, H13 1.093
C16: P2 1.837, H7 1.089, H11 1.089, H15 1.091

C6 [C@H]: H12, Cl1, Br5 anticlockwise seen from C14

SMILES: CP(C)C[C@H](Cl)Br

Atoms in the order of the SMILES: C16, P2, C4, C14, C6, Cl1, Br5